Heats of reaction (computed, isolated molecules, 298.15 K, from a machine-learned potential, ±0.8 kcal/mol):

reaction,ΔH (kcal/mol)
C=CN1CC(Cc2ccccc2)CC1=O + Cl (hydrogen chloride) = O=C1CC(Cc2ccccc2)CN1CCCl,-10.3
C=CN1CC(F)CC1=O + Br (hydrogen bromide) = CC(Br)N1CC(F)CC1=O,-15.1
C=CN1CC(O)CC1=O = C=CN1C=CCC1=O + O (water),9.1
C=CN1CC(S(C)(=O)=O)CC1=O + Br (hydrogen bromide) = CS(=O)(=O)C1CC(=O)N(CCBr)C1,-13.2
C=CN1CC(SC)CC1=O + [H][H] (hydrogen) = CCN1CC(SC)CC1=O,-25.9
C=CN1CC(c2ccccc2)CC1=O + ClCl (chlorine) = C=CN1CC(c2cccc(Cl)c2)CC1=O + Cl (hydrogen chloride),-29.2
CC(=O)C1CC(=O)N(C#N)C1 + [H][H] (hydrogen) = CC(O)C1CC(=O)N(C#N)C1,-16.4
CC(=O)C1CC(=O)N(C(=O)O)C1 + ClCl (chlorine) = O=C(CCl)C1CC(=O)N(C(=O)O)C1 + Cl (hydrogen chloride),-24.2
CC(=O)C1CC(=O)N(C(C)=O)C1 + CN (methylamine) = CN=C(C)C1CC(=O)N(C(C)=O)C1 + O (water),-1.0
CC(=O)C1CC(=O)N(C(C)C)C1 + NO (hydroxylamine) = CC(=NO)C1CC(=O)N(C(C)C)C1 + O (water),-11.0
CC(=O)C1CC(=O)N(C(F)(F)F)C1 + ClCl (chlorine) = CC(=O)C1(Cl)CC(=O)N(C(F)(F)F)C1 + Cl (hydrogen chloride),-28.0
CC(=O)C1CC(=O)N(C(N)=O)C1 + ClCl (chlorine) = CC(=O)C1(Cl)CC(=O)N(C(N)=O)C1 + Cl (hydrogen chloride),-27.8